## Acidities of CSc1c[nH]c2cc(CN)ccc12 (computed, gas phase, 298.15 K, ±0.6 kcal/mol)

| ion formed | atom | deprotonation enthalpy (kcal/mol) |
| --- | --- | --- |
| CSc1c[n-]c2cc(CN)ccc12 | N | 340.8 |
| CSc1c[nH]c2cc(C[NH-])ccc12 | N | 387.6 |